# Calculated bonds broken and formed (isolated molecules, 298.15 K, bond dissociation enthalpies in kJ/mol, from a machine-learned potential, ±2 kJ/mol)

CC(=O)Oc1ccc(C=[N+]=[N-])cc1 + S -> [N-]=[N+]=CS + CC(=O)Oc1ccccc1: ΔH 42.2 kJ/mol
  broken: C-C in CC(=O)Oc1ccc(C=[N+]=[N-])cc1 436.4, S-H in S 380.5
  formed: C-S in [N-]=[N+]=CS 300.3, C-H in CC(=O)Oc1ccccc1 474.4

CC(=O)Oc1ccc(OC(C)=O)cc1 + Cl -> CC(=O)Oc1ccc(OC(C)=O)c(Cl)c1 + [H][H]: ΔH 68.1 kJ/mol
  broken: C-H in CC(=O)Oc1ccc(OC(C)=O)cc1 476.6, Cl-H in Cl 431.1
  formed: C-Cl in CC(=O)Oc1ccc(OC(C)=O)c(Cl)c1 404.2, H-H in [H][H] 435.4

CC(=O)c1ccc(C)cc1 + [H][H] -> C + Cc1ccc(C=O)cc1: ΔH -28.1 kJ/mol
  broken: C-C in CC(=O)c1ccc(C)cc1 354.4, H-H in [H][H] 435.4
  formed: C-H in C 438.0, C-H in Cc1ccc(C=O)cc1 379.9

CC(=O)c1ccc(Cl)cc1 + Br -> Clc1ccc(Br)cc1 + CC=O: ΔH 59.8 kJ/mol
  broken: C-C in CC(=O)c1ccc(Cl)cc1 411.5, Br-H in Br 364.7
  formed: C-Br in Clc1ccc(Br)cc1 343.5, C-H in CC=O 372.9